Calculated reaction enthalpies from bond strengths (gas phase, 298.15 K, bond dissociation enthalpies in kcal/mol, from a machine-learned potential, ±0.5 kcal/mol)

CC(=O)Oc1cccnc1Cl + water (O) → CC(=O)Oc1c(O)ccnc1Cl + hydrogen ([H][H]); broken C-H in CC(=O)Oc1cccnc1Cl 114.6, O-H in water (O) 118.6; formed C-O in CC(=O)Oc1c(O)ccnc1Cl 115.3, H-H in hydrogen ([H][H]) 104.1; ΔH 233.2 - 219.4 = 13.8 kcal/mol